# Proton affinities, computed (gas phase, 298.15 K, ±2 kJ/mol)

## N#Cc1ccc(C=O)cn1

ion formed            atom  proton affinity (kJ/mol)
N#Cc1ccc(C=O)c[nH+]1  N     849.4
[NH+]#Cc1ccc(C=O)cn1  N     779.9
N#Cc1ccc(C=[OH+])cn1  O     771.5

## N#Cc1ccc(C=O)nc1

ion formed            atom  proton affinity (kJ/mol)
N#Cc1ccc(C=O)[nH+]c1  N     859.8
N#Cc1ccc(C=[OH+])nc1  O     797.8
[NH+]#Cc1ccc(C=O)nc1  N     771.8

## N#Cc1ccc(CN)cn1

ion formed            atom  proton affinity (kJ/mol)
N#Cc1ccc(CN)c[nH+]1   N     899.7
N#Cc1ccc(C[NH3+])cn1  N     867.2
[NH+]#Cc1ccc(CN)cn1   N     817.9